Tautomers, computed (gas phase, 298.15 K, from a machine-learned potential, ±0.02 eV):

tautomer A	tautomer B	ΔH (A to B) (eV)	ΔG (A to B) (eV)
COC(S)=Cc1cccs1	COC(=S)Cc1cccs1	-0.482	-0.474
COCC(=S)OC=C(N)O	COCC(=S)OCC(N)=O	-1.049	-1.051
COC=C(S)OCC(N)=O	COCC(=S)OCC(N)=O	-0.555	-0.521
COCC(=S)OCC(=N)O	COCC(=S)OCC(N)=O	-0.577	-0.571
COC=C(S)OC=C(N)O	COCC(=S)OCC(N)=O	-1.601	-1.573